# Bond strengths (calculated, isolated molecules, 298.15 K, ±0.5 kcal/mol)

## Nc1ccc(C2CC2)s1

bond,radicals formed,bond dissociation enthalpy (kcal/mol)
N-H,[NH]c1ccc(C2CC2)s1 + [H],79.5
C-H,Nc1ccc([C]2CC2)s1 + [H],93.5
C-N,[NH2] + [c]1ccc(C2CC2)s1,104.3
C-H,Nc1ccc(C2[CH]C2)s1 + [H],108.7
C-H,Nc1c[c]c(C2CC2)s1 + [H],114.9
C-H,Nc1[c]cc(C2CC2)s1 + [H],115.7
C-C,Nc1cc[c]s1 + [CH]1CC1,117.1

## Nc1ccc(C=O)s1

bond,radicals formed,bond dissociation enthalpy (kcal/mol)
N-H,[NH]c1ccc(C=O)s1 + [H],82.9
C-H,Nc1ccc([C]=O)s1 + [H],89.9
C-N,[NH2] + O=Cc1cc[c]s1,106.9
C-C,Nc1cc[c]s1 + [CH]=O,107.1
C-H,Nc1c[c]c(C=O)s1 + [H],115.6
C-H,Nc1[c]cc(C=O)s1 + [H],116.5

## Nc1ccc(CO)s1

bond,radicals formed,bond dissociation enthalpy (kcal/mol)
C-O,[CH2]c1ccc(N)s1 + [OH],77.5
N-H,[NH]c1ccc(CO)s1 + [H],81.0
C-H,Nc1ccc([CH]O)s1 + [H],81.8
C-C,Nc1cc[c]s1 + [CH2]O,104.6
C-N,[NH2] + OCc1cc[c]s1,104.9
O-H,Nc1ccc(C[O])s1 + [H],106.4
C-H,Nc1c[c]c(CO)s1 + [H],114.9
C-H,Nc1[c]cc(CO)s1 + [H],116.1

## Nc1ccc(S)s1

bond,radicals formed,bond dissociation enthalpy (kcal/mol)
S-H,Nc1ccc([S])s1 + [H],70.0
N-H,[NH]c1ccc(S)s1 + [H],80.4
C-S,Nc1cc[c]s1 + [SH],92.6
C-N,[NH2] + Sc1cc[c]s1,104.7
C-H,Nc1c[c]c(S)s1 + [H],115.7
C-H,Nc1[c]cc(S)s1 + [H],115.9

## O=C(O)c1ccc(O)s1

bond,radicals formed,bond dissociation enthalpy (kcal/mol)
O-H,[O]c1ccc(C(=O)O)s1 + [H],72.6
C-O,O=[C]c1ccc(O)s1 + [OH],107.4
O-H,[O]C(=O)c1ccc(O)s1 + [H],110.2
C-O,O=C(O)c1cc[c]s1 + [OH],111.5
C-C,O=[C]O + Oc1cc[c]s1,113.0
C-H,O=C(O)c1[c]cc(O)s1 + [H],116.4
C-H,O=C(O)c1c[c]c(O)s1 + [H],116.7

## O=Cc1ccc(F)s1

bond,radicals formed,bond dissociation enthalpy (kcal/mol)
C-H,O=[C]c1ccc(F)s1 + [H],90.3
C-C,[CH]=O + Fc1cc[c]s1,105.4
C-H,O=Cc1[c]cc(F)s1 + [H],116.1
C-H,O=Cc1c[c]c(F)s1 + [H],118.1
C-F,O=Cc1cc[c]s1 + [F],124.3

## O=[N+]([O-])c1ccc(S)s1

bond,radicals formed,bond dissociation enthalpy (kcal/mol)
C-N,O=[N+][O-] + Sc1cc[c]s1,73.1
S-H,O=[N+]([O-])c1ccc([S])s1 + [H],76.0
C-S,O=[N+]([O-])c1cc[c]s1 + [SH],91.3
C-H,O=[N+]([O-])c1c[c]c(S)s1 + [H],116.9
C-H,O=[N+]([O-])c1[c]cc(S)s1 + [H],118.3

## OCc1ccc(S)s1

bond,radicals formed,bond dissociation enthalpy (kcal/mol)
S-H,OCc1ccc([S])s1 + [H],74.5
C-O,[OH] + [CH2]c1ccc(S)s1,78.1
C-H,O[CH]c1ccc(S)s1 + [H],82.1
C-S,OCc1cc[c]s1 + [SH],91.6
C-C,[CH2]O + Sc1cc[c]s1,103.4
O-H,[O]Cc1ccc(S)s1 + [H],106.3
C-H,OCc1[c]cc(S)s1 + [H],115.3
C-H,OCc1c[c]c(S)s1 + [H],116.2